House of single atoms of C, H and S, C5H4S6, calculated

Start (Å):
S (-2.80, 0.06, 0.04); C (-0.22, 0.06, 0.13); S (1.11, -0.03, -0.02); H (2.33, 0.03, 0.03); C (2.77, 0.87, -0.07); S (2.75, 2.17, 0.05); H (2.68, 3.65, -0.08); C (2.05, 4.41, -0.05); S (0.99, 5.39, -0.08); H (0.17, 6.31, -0.08); C (-0.75, 5.71, 0.12); S (-1.66, 4.66, -0.01); H (-2.60, 3.82, -0.02); C (-2.79, 2.62, -0.04); S (-2.76, 1.35, 0.12)

Relaxed: C3H3S3 and C2HS3
Energy released: 1158 kcal/mol, ±2%

Heated to 2200 K, 1.5 ps at each temperature: C5H4S6

* * *

Tree of single atoms of Si, Si12

Start (Å):
Si (-0.02, -0.09, 0.08); Si (0.04, 2.00, -0.00); Si (0.02, 4.31, 0.02); Si (0.01, 6.38, 0.06); Si (-0.03, 8.60, 0.01); Si (-0.05, 10.59, -0.05); Si (-4.43, 4.57, -0.06); Si (-2.26, 3.80, -0.02); Si (2.19, 3.73, 0.04); Si (4.65, 4.44, 0.06); Si (-2.99, 8.36, 0.00); Si (2.97, 8.42, -0.04)

Relaxed: Si12
Energy released: 1660 kJ/mol, ±2%

Relaxed positions (Å):
Si 0.85 3.07 1.54
Si -1.21 2.96 0.28
Si 1.27 6.61 -1.02
Si 0.40 5.43 1.26
Si -1.55 7.00 -0.20
Si -0.10 8.57 -1.19
Si -1.00 5.00 -1.19
Si -0.78 2.85 -2.05
Si 1.07 3.53 -0.75
Si 2.42 6.68 1.08
Si -1.93 5.27 1.36
Si 0.67 8.16 0.94

* * *

Wheel of single atoms of C and O, C13O14

Start (Å):
O (4.06, -0.02, -0.07); C (3.80, 1.42, 0.02); O (2.99, 2.45, 0.06); C (2.05, 3.38, 0.07); O (0.74, 3.82, 0.02); C (-0.80, 3.93, -0.07); O (-2.08, 3.63, 0.03); C (-3.04, 2.47, 0.05); O (-3.69, 1.36, 0.15); C (-4.10, -0.08, 0.00); O (-3.70, -1.36, 0.08); C (-3.11, -2.51, 0.04); O (-1.91, -3.59, -0.00); C (-0.69, -3.99, 0.01); O (0.73, -3.90, 0.00); C (2.01, -3.51, 0.05); O (2.98, -2.64, -0.05); C (3.79, -1.42, 0.06); O (-2.69, -0.02, -0.02); C (-1.43, -0.08, 0.07); O (-0.00, -0.01, 0.05); C (1.27, -0.08, 0.10); O (2.63, -0.18, 0.02); C (-0.08, -2.77, 0.07); O (-0.01, -1.38, -0.02); C (-0.09, 1.26, 0.02); O (-0.01, 2.75, -0.02)

Relaxed: C3O3, 3 CO2 (carbon dioxide), C2O, 4 CO (carbon monoxide) and C
Energy released: 7766 kJ/mol, ±2%

Relaxed positions (Å):
O 5.82 1.27 -0.04
C 6.41 2.21 0.17
O 3.86 4.14 -0.34
C 2.70 4.18 -0.27
O 1.54 4.23 -0.20
C -1.29 5.77 -0.61
O -1.39 5.69 0.51
C -4.42 3.75 0.03
O -4.63 2.69 0.35
C -5.24 -0.42 -0.48
O -3.66 -3.27 -0.23
C -3.87 -4.40 -0.01
O -3.01 -5.41 0.33
C -1.69 -5.12 0.44
O 2.05 -5.10 -0.25
C 2.63 -4.21 0.22
O 3.21 -3.33 0.69
C 4.61 -1.25 0.23
O -4.11 -0.29 0.03
C -2.96 -0.17 0.55
O 1.35 -0.64 0.42
C 1.95 0.35 0.48
O 2.54 1.35 0.55
C -1.10 -3.94 0.21
O -0.27 -3.13 0.11
C -1.23 2.24 -1.02
O -0.22 1.75 -1.17

Heated to 2200 K, 1.5 ps at each temperature: 3 CO2 (carbon dioxide), 8 CO (carbon monoxide) and C2